**Reaction energies (calculated, gas phase, 298.15 K, ±0.02 eV)**

reaction: reaction enthalpy (eV) | ΔG (eV)
- C=C(C)C=NO + hydrogen chloride (Cl) ⇌ CC(C=NO)CCl: -0.388 | 0.060
- C=C(C)C=NO + water (O) ⇌ CC(C)(O)C=NO: -0.399 | 0.081
- C=C(C)C=NO + hydrogen bromide (Br) ⇌ CC(C)(Br)C=NO: -0.614 | -0.144
- C=C(C)C=NO + hydrogen ([H][H]) ⇌ CC(C)C=NO: -1.085 | -0.724
- C=NO + hydrogen ([H][H]) ⇌ CNO: -0.701 | -0.340
- CC(=O)C=NO + hydroxylamine (NO) ⇌ CC(C=NO)=NO + water (O): -0.511 | -0.430
- CC(=O)C=NO + methane (C) ⇌ C=NO + acetone (CC(C)=O): 0.231 | 0.145
- CC(=O)C=NO + hydrogen ([H][H]) ⇌ CC(=O)CNO: -0.616 | -0.251
- CC(=O)C=NO + methylamine (CN) ⇌ CN=C(C)C=NO + water (O): -0.124 | -0.077
- CC(=O)CC=NO + hydrogen ([H][H]) ⇌ CC(=O)CCNO: -0.676 | -0.284
- CC(=O)CC=NO + methane (C) ⇌ acetone (CC(C)=O) + CC=NO: 0.073 | -0.005
- CC(=O)CC=NO + chlorine (ClCl) ⇌ O=C(CCl)CC=NO + hydrogen chloride (Cl): -1.060 | -0.996
- CC(=O)CC=NO + hydroxylamine (NO) ⇌ CC(CC=NO)=NO + water (O): -0.459 | -0.388
- CC(C)(C)C=NO + methane (C) ⇌ C=NO + neopentane (CC(C)(C)C): 0.261 | 0.256
- CC(C)(C)C=NO + chlorine (ClCl) ⇌ CC(C)(C=NO)CCl + hydrogen chloride (Cl): -1.222 | -1.200
- CC(C)(C)C=NO + methane (C) ⇌ isobutane (CC(C)C) + CC=NO: 0.179 | 0.108
- CC(C)(C)C=NO + hydrogen ([H][H]) ⇌ CC(C)(C)CNO: -0.567 | -0.194
- CC=NO + methane (C) ⇌ C=NO + ethane (CC): 0.320 | 0.297
- CC=NO + chlorine (ClCl) ⇌ ON=CCCl + hydrogen chloride (Cl): -1.112 | -1.099
- CC=NO + hydrogen ([H][H]) ⇌ CCNO: -0.579 | -0.206